Bonds broken and formed (computed, isolated molecules, 298.15 K, bond dissociation enthalpies in kcal/mol, from a machine-learned potential, ±0.5 kcal/mol):

CNC(=O)CCCO + BrBr → CNC(=O)CBr + OCCBr; broken C-C in CNC(=O)CCCO 88.6, Br-Br in BrBr 46.0; formed C-Br in CNC(=O)CBr 66.6, C-Br in OCCBr 72.4; ΔH 134.6 - 139.0 = -4.4 kcal/mol

[N-]=[N+]=CC1CCCC1 + ClCl → Cl + [N-]=[N+]=CC1CCC(Cl)C1; broken H-C in [N-]=[N+]=CC1CCCC1 96.6, Cl-Cl in ClCl 57.8; formed H-Cl in Cl 103.0, C-Cl in [N-]=[N+]=CC1CCC(Cl)C1 83.0; ΔH 154.4 - 186.0 = -31.6 kcal/mol

CC(=O)OCC#CCOC(C)=O + BrBr → CC(=O)OCC#CCBr + CC(=O)OBr; broken C-O in CC(=O)OCC#CCOC(C)=O 74.4, Br-Br in BrBr 46.0; formed C-Br in CC(=O)OCC#CCBr 56.8, O-Br in CC(=O)OBr 42.5; ΔH 120.4 - 99.3 = 21.1 kcal/mol